## Vibrations, calculated (gas phase, harmonic)

### CC(=O)[C@H]1CCN(C(C)=O)C(=O)C1, C9H13NO3

Harmonic vibrations (cm^-1): 34, 43, 75, 89, 128, 144, 172, 234, 239, 269, 274, 328, 385, 416, 459, 491, 557, 571, 605, 618, 644, 661, 694, 818, 914, 916, 944, 965, 984, 1019, 1050, 1054, 1068, 1106, 1149, 1181, 1186, 1201, 1258, 1283, 1300, 1321, 1330, 1338, 1384, 1391, 1412, 1415, 1431, 1462, 1470, 1473, 1484, 1485, 1496, 1526, 1756, 1760, 1776, 3029, 3040, 3042, 3045, 3056, 3073, 3096, 3111, 3125, 3135, 3157, 3165, 3172
Zero-point energy: 135.1 kcal/mol
Entropy at 298.15 K (vibrations below 60 cm^-1 counted as 60): 475.9 J/(mol K)
Rotational constants (GHz): 1.842, 0.442, 0.379

### CP(C)c1ccc(NC(=O)C2CCCCCC2)c([Si](C)(C)C)c1, C19H32NOPSi

Harmonic vibrations (cm^-1): 8, 19, 24, 28, 35, 48, 70, 88, 99, 105, 131, 143, 150, 160, 170, 185, 196, 199, 204, 208, 210, 219, 232, 244, 260, 262, 274, 291, 299, 320, 351, 372, 385, 406, 439, 451, 462, 493, 528, 550, 565, 632, 659, 681, 687, 695, 701, 705, 722, 725, 741, 752, 772, 775, 782, 825, 832, 843, 848, 855, 861, 865, 873, 877, 885, 889, 915, 940, 944, 968, 978, 987, 994, 1019, 1040, 1045, 1093, 1101, 1137, 1141, 1149, 1170, 1180, 1203, 1227, 1234, 1258, 1265, 1285, 1291, 1294, 1303, 1304, 1315, 1318, 1320, 1331, 1343, 1358, 1373, 1383, 1394, 1396, 1400, 1403, 1421, 1455, 1458, 1462, 1465, 1467, 1467, 1472, 1476, 1477, 1479, 1487, 1491, 1492, 1494, 1498, 1509, 1513, 1544, 1607, 1629, 1750, 3008, 3010, 3016, 3020, 3022, 3026, 3026, 3027, 3029, 3030, 3032, 3038, 3060, 3065, 3068, 3072, 3082, 3088, 3094, 3108, 3109, 3111, 3113, 3114, 3115, 3118, 3128, 3129, 3167, 3170, 3240, 3643
Zero-point energy: 297.9 kcal/mol
Entropy at 298.15 K (vibrations below 60 cm^-1 counted as 60): 747.5 J/(mol K)
Rotational constants (GHz): 0.347, 0.103, 0.087

### CN(C)[C@H]1N[C@@H]1C(=O)O, C5H10N2O2

Harmonic vibrations (cm^-1): 60, 93, 119, 169, 249, 252, 282, 301, 358, 424, 486, 542, 608, 654, 762, 858, 891, 937, 957, 1050, 1061, 1070, 1114, 1127, 1152, 1181, 1196, 1245, 1260, 1300, 1308, 1334, 1416, 1440, 1454, 1489, 1494, 1504, 1510, 1523, 1803, 2950, 2954, 3046, 3081, 3090, 3130, 3142, 3217, 3485, 3771
Zero-point energy: 99.9 kcal/mol
Entropy at 298.15 K (vibrations below 60 cm^-1 counted as 60): 398.6 J/(mol K)
Rotational constants (GHz): 3.440, 0.935, 0.823

### CC(=O)OCSCN(C)C, C6H13NO2S

Harmonic vibrations (cm^-1): 61, 74, 87, 99, 121, 125, 214, 239, 264, 289, 336, 349, 387, 402, 453, 481, 584, 646, 745, 779, 836, 863, 918, 988, 1030, 1048, 1061, 1065, 1071, 1124, 1175, 1205, 1252, 1298, 1298, 1308, 1349, 1365, 1403, 1439, 1455, 1466, 1479, 1481, 1487, 1496, 1503, 1509, 1519, 1799, 2940, 2947, 2953, 3062, 3078, 3083, 3093, 3106, 3128, 3134, 3144, 3163, 3178
Zero-point energy: 121.6 kcal/mol
Entropy at 298.15 K (vibrations below 60 cm^-1 counted as 60): 454.6 J/(mol K)
Rotational constants (GHz): 1.277, 1.074, 0.744

### CO[C@H]1NC[C@@](C#N)(CN)N1, C6H12N4O

Harmonic vibrations (cm^-1): 34, 96, 114, 118, 152, 176, 211, 262, 286, 334, 389, 411, 456, 480, 542, 594, 666, 704, 769, 830, 861, 887, 905, 953, 990, 1021, 1074, 1081, 1110, 1125, 1150, 1161, 1181, 1187, 1220, 1231, 1286, 1312, 1375, 1376, 1402, 1410, 1445, 1459, 1481, 1488, 1497, 1523, 1526, 1669, 2285, 3012, 3028, 3044, 3051, 3087, 3105, 3117, 3151, 3499, 3548, 3554, 3586
Zero-point energy: 123.1 kcal/mol
Entropy at 298.15 K (vibrations below 60 cm^-1 counted as 60): 434.8 J/(mol K)
Rotational constants (GHz): 1.705, 0.887, 0.708

### O=C(Oc1cncnc1)c1cnc(C(=O)O)nn1, C9H5N5O4

Harmonic vibrations (cm^-1): 19, 27, 47, 69, 74, 85, 146, 201, 236, 259, 292, 367, 384, 403, 417, 440, 485, 498, 548, 616, 628, 652, 687, 719, 720, 732, 765, 818, 847, 855, 879, 935, 976, 997, 1009, 1054, 1065, 1081, 1133, 1163, 1179, 1195, 1216, 1255, 1272, 1311, 1368, 1370, 1407, 1448, 1454, 1473, 1570, 1597, 1614, 1627, 1801, 1860, 3188, 3203, 3206, 3206, 3666
Zero-point energy: 94.1 kcal/mol
Entropy at 298.15 K (vibrations below 60 cm^-1 counted as 60): 510.5 J/(mol K)
Rotational constants (GHz): 1.746, 0.159, 0.149